## Bond strengths (computed, gas phase, 298.15 K, from a machine-learned potential, ±1.9 kJ/mol)

### C=CCC=NCC#N

{"bond": "C-C", "radicals_formed": "[CH]=C + [CH2]C=NCC#N", "bond_dissociation_enthalpy_kj_per_mol": 375.2}
{"bond": "C-C", "radicals_formed": "[CH2]C=C + [CH]=NCC#N", "bond_dissociation_enthalpy_kj_per_mol": 322.4}
{"bond": "C-N", "radicals_formed": "C=CCC=[N] + [CH2]C#N", "bond_dissociation_enthalpy_kj_per_mol": 272.6}
{"bond": "C-C", "radicals_formed": "[CH2]N=CCC=C + [C]#N", "bond_dissociation_enthalpy_kj_per_mol": 442.6}
{"bond": "C-H", "radicals_formed": "[CH]=CCC=NCC#N + [H]", "bond_dissociation_enthalpy_kj_per_mol": 465.8}
{"bond": "C-H", "radicals_formed": "C=[C]CC=NCC#N + [H]", "bond_dissociation_enthalpy_kj_per_mol": 455.0}
{"bond": "C-H", "radicals_formed": "C=C[CH]C=NCC#N + [H]", "bond_dissociation_enthalpy_kj_per_mol": 329.3}
{"bond": "C-H", "radicals_formed": "C=CC[C]=NCC#N + [H]", "bond_dissociation_enthalpy_kj_per_mol": 412.4}
{"bond": "C-H", "radicals_formed": "C=CCC=N[CH]C#N + [H]", "bond_dissociation_enthalpy_kj_per_mol": 349.9}

### CO[SiH2]CCO

{"bond": "C-O", "radicals_formed": "[CH3] + [O][SiH2]CCO", "bond_dissociation_enthalpy_kj_per_mol": 389.4}
{"bond": "O-Si", "radicals_formed": "C[O] + OCC[SiH2]", "bond_dissociation_enthalpy_kj_per_mol": 484.3}
{"bond": "C-Si", "radicals_formed": "CO[SiH2] + [CH2]CO", "bond_dissociation_enthalpy_kj_per_mol": 377.2}
{"bond": "C-C", "radicals_formed": "[CH2][SiH2]OC + [CH2]O", "bond_dissociation_enthalpy_kj_per_mol": 354.7}
{"bond": "C-O", "radicals_formed": "[CH2]C[SiH2]OC + [OH]", "bond_dissociation_enthalpy_kj_per_mol": 387.5}
{"bond": "C-H", "radicals_formed": "[CH2]O[SiH2]CCO + [H]", "bond_dissociation_enthalpy_kj_per_mol": 404.0}
{"bond": "Si-H", "radicals_formed": "CO[SiH]CCO + [H]", "bond_dissociation_enthalpy_kj_per_mol": 387.5}
{"bond": "C-H", "radicals_formed": "CO[SiH2][CH]CO + [H]", "bond_dissociation_enthalpy_kj_per_mol": 412.2}
{"bond": "C-H", "radicals_formed": "CO[SiH2]C[CH]O + [H]", "bond_dissociation_enthalpy_kj_per_mol": 392.5}
{"bond": "O-H", "radicals_formed": "CO[SiH2]CC[O] + [H]", "bond_dissociation_enthalpy_kj_per_mol": 445.1}

### C#CCC=CCC

{"bond": "C-C", "radicals_formed": "[C]#C + [CH2]C=CCC", "bond_dissociation_enthalpy_kj_per_mol": 460.8}
{"bond": "C-C", "radicals_formed": "C#C[CH2] + [CH]=CCC", "bond_dissociation_enthalpy_kj_per_mol": 376.6}
{"bond": "C-C", "radicals_formed": "[CH]=CCC#C + [CH2]C", "bond_dissociation_enthalpy_kj_per_mol": 423.4}
{"bond": "C-C", "radicals_formed": "C#CCC=C[CH2] + [CH3]", "bond_dissociation_enthalpy_kj_per_mol": 314.9}
{"bond": "C-H", "radicals_formed": "[C]#CCC=CCC + [H]", "bond_dissociation_enthalpy_kj_per_mol": 557.8}
{"bond": "C-H", "radicals_formed": "C#C[CH]C=CCC + [H]", "bond_dissociation_enthalpy_kj_per_mol": 328.5}
{"bond": "C-H", "radicals_formed": "C#CC[C]=CCC + [H]", "bond_dissociation_enthalpy_kj_per_mol": 458.7}
{"bond": "C-H", "radicals_formed": "C#CCC=[C]CC + [H]", "bond_dissociation_enthalpy_kj_per_mol": 455.4}
{"bond": "C-H", "radicals_formed": "C#CCC=C[CH]C + [H]", "bond_dissociation_enthalpy_kj_per_mol": 356.5}
{"bond": "C-H", "radicals_formed": "C#CCC=CC[CH2] + [H]", "bond_dissociation_enthalpy_kj_per_mol": 425.3}

### COCC(C)CC(N)=O

{"bond": "C-O", "radicals_formed": "[CH3] + CC(C[O])CC(N)=O", "bond_dissociation_enthalpy_kj_per_mol": 349.5}
{"bond": "C-O", "radicals_formed": "C[O] + [CH2]C(C)CC(N)=O", "bond_dissociation_enthalpy_kj_per_mol": 365.9}
{"bond": "C-C", "radicals_formed": "[CH2]OC + C[CH]CC(N)=O", "bond_dissociation_enthalpy_kj_per_mol": 362.3}
{"bond": "C-C", "radicals_formed": "COC[CH]CC(N)=O + [CH3]", "bond_dissociation_enthalpy_kj_per_mol": 371.5}
{"bond": "C-C", "radicals_formed": "C[CH]COC + [CH2]C(N)=O", "bond_dissociation_enthalpy_kj_per_mol": 365.0}
{"bond": "C-C", "radicals_formed": "[CH2]C(C)COC + N[C]=O", "bond_dissociation_enthalpy_kj_per_mol": 370.9}
{"bond": "C-N", "radicals_formed": "COCC(C)C[C]=O + [NH2]", "bond_dissociation_enthalpy_kj_per_mol": 414.4}
{"bond": "C-H", "radicals_formed": "[CH2]OCC(C)CC(N)=O + [H]", "bond_dissociation_enthalpy_kj_per_mol": 402.9}
{"bond": "C-H", "radicals_formed": "CO[CH]C(C)CC(N)=O + [H]", "bond_dissociation_enthalpy_kj_per_mol": 402.7}
{"bond": "C-H", "radicals_formed": "COC[C](C)CC(N)=O + [H]", "bond_dissociation_enthalpy_kj_per_mol": 404.5}
{"bond": "C-H", "radicals_formed": "[CH2]C(COC)CC(N)=O + [H]", "bond_dissociation_enthalpy_kj_per_mol": 429.4}
{"bond": "C-H", "radicals_formed": "COCC(C)[CH]C(N)=O + [H]", "bond_dissociation_enthalpy_kj_per_mol": 399.7}
{"bond": "N-H", "radicals_formed": "COCC(C)CC([NH])=O + [H]", "bond_dissociation_enthalpy_kj_per_mol": 471.2}

### N#CCN=CCC(=O)O

{"bond": "C-C", "radicals_formed": "[C]#N + [CH2]N=CCC(=O)O", "bond_dissociation_enthalpy_kj_per_mol": 441.7}
{"bond": "C-N", "radicals_formed": "[CH2]C#N + [N]=CCC(=O)O", "bond_dissociation_enthalpy_kj_per_mol": 275.5}
{"bond": "C-C", "radicals_formed": "[CH]=NCC#N + [CH2]C(=O)O", "bond_dissociation_enthalpy_kj_per_mol": 364.5}
{"bond": "C-C", "radicals_formed": "[CH2]C=NCC#N + O=[C]O", "bond_dissociation_enthalpy_kj_per_mol": 339.6}
{"bond": "C-O", "radicals_formed": "N#CCN=CC[C]=O + [OH]", "bond_dissociation_enthalpy_kj_per_mol": 459.9}
{"bond": "C-H", "radicals_formed": "N#C[CH]N=CCC(=O)O + [H]", "bond_dissociation_enthalpy_kj_per_mol": 348.9}
{"bond": "C-H", "radicals_formed": "N#CCN=[C]CC(=O)O + [H]", "bond_dissociation_enthalpy_kj_per_mol": 417.3}
{"bond": "C-H", "radicals_formed": "N#CCN=C[CH]C(=O)O + [H]", "bond_dissociation_enthalpy_kj_per_mol": 365.1}
{"bond": "O-H", "radicals_formed": "N#CCN=CCC([O])=O + [H]", "bond_dissociation_enthalpy_kj_per_mol": 465.6}

### OCc1ccc(F)o1

{"bond": "C-O", "radicals_formed": "[OH] + [CH2]c1ccc(F)o1", "bond_dissociation_enthalpy_kj_per_mol": 323.2}
{"bond": "C-C", "radicals_formed": "[CH2]O + Fc1cc[c]o1", "bond_dissociation_enthalpy_kj_per_mol": 456.1}
{"bond": "C-F", "radicals_formed": "OCc1cc[c]o1 + [F]", "bond_dissociation_enthalpy_kj_per_mol": 546.3}
{"bond": "O-H", "radicals_formed": "[O]Cc1ccc(F)o1 + [H]", "bond_dissociation_enthalpy_kj_per_mol": 446.2}
{"bond": "C-H", "radicals_formed": "O[CH]c1ccc(F)o1 + [H]", "bond_dissociation_enthalpy_kj_per_mol": 341.6}
{"bond": "C-H", "radicals_formed": "OCc1[c]cc(F)o1 + [H]", "bond_dissociation_enthalpy_kj_per_mol": 502.4}
{"bond": "C-H", "radicals_formed": "OCc1c[c]c(F)o1 + [H]", "bond_dissociation_enthalpy_kj_per_mol": 510.1}

### CSC1CNCNC1

{"bond": "C-S", "radicals_formed": "[CH3] + [S]C1CNCNC1", "bond_dissociation_enthalpy_kj_per_mol": 304.7}
{"bond": "C-S", "radicals_formed": "C[S] + [CH]1CNCNC1", "bond_dissociation_enthalpy_kj_per_mol": 309.1}
{"bond": "C-H", "radicals_formed": "[CH2]SC1CNCNC1 + [H]", "bond_dissociation_enthalpy_kj_per_mol": 390.8}
{"bond": "C-H", "radicals_formed": "CS[C]1CNCNC1 + [H]", "bond_dissociation_enthalpy_kj_per_mol": 390.9}
{"bond": "C-H", "radicals_formed": "CSC1[CH]NCNC1 + [H]", "bond_dissociation_enthalpy_kj_per_mol": 385.7}
{"bond": "N-H", "radicals_formed": "CSC1C[N]CNC1 + [H]", "bond_dissociation_enthalpy_kj_per_mol": 402.3}
{"bond": "C-H", "radicals_formed": "CSC1CN[CH]NC1 + [H]", "bond_dissociation_enthalpy_kj_per_mol": 391.6}